Enthalpies of isomers, computed (isolated molecules, 298.15 K, ±0.9 kJ/mol)

C6H5NO2

isomer: ΔH relative to the lowest isomer listed (kJ/mol)
N#C/C=C/C=C/C(=O)O: 0.0
N#C/C=C\C=C\C(=O)O: 1.5
N#C/C=C\C=C/C(=O)O: 3.4
N#C/C=C/C=C\C(=O)O: 5.9

C16H17NO

C(=C\[C@@H]1CNCOC1)/c1ccc2ccccc2c1: 0.0
C(=C/[C@@H]1CNCOC1)/c1ccc2ccccc2c1: 9.1

C9H15NO3

C=CCC/N=C(\CCC(=O)O)OC: 0.0
C=CCC/N=C(/CCC(=O)O)OC: 10.8

C9H11NS

C#C[C@@H]1C[C@](C)(C#C)N[C@H]1S: 0.0
C#C[C@@H]1C[C@@](C)(C#C)N[C@H]1S: 1.4
C#C[C@@H]1C[C@@](C)(C#C)N[C@@H]1S: 2.5
C#C[C@@H]1C[C@](C)(C#C)N[C@@H]1S: 3.0

C13H17N3O

C=C[C@@H](O)[C@@](C)([C@H]1C[C@@H](C#N)C1)n1cccn1: 0.0
C=C[C@@H](O)[C@](C)([C@H]1C[C@@H](C#N)C1)n1cccn1: 1.7
C=C[C@@H](O)[C@@](C)([C@H]1C[C@H](C#N)C1)n1cccn1: 2.0
C=C[C@@H](O)[C@](C)([C@H]1C[C@H](C#N)C1)n1cccn1: 4.1

C5H10ClNO3S

NS(=O)(=O)[C@@H]1CC[C@@](O)(Cl)C1: 0.0
NS(=O)(=O)[C@@H]1CC[C@](O)(Cl)C1: 1.4